Computed reaction enthalpies from bond strengths (isolated molecules, 298.15 K, bond dissociation enthalpies in kJ/mol, machine-learned potential, ±2 kJ/mol):

Fc1cccc(C=CCBr)c1 + [H][H] -> CC=Cc1cccc(F)c1 + Br
Broken: C-Br in Fc1cccc(C=CCBr)c1 216.7, H-H in [H][H] 435.4
Formed: C-H in CC=Cc1cccc(F)c1 346.8, Br-H in Br 364.7
ΔH = 652.1 - 711.5 = -59.4 kJ/mol

OCCN1CCN=N1 + BrBr -> BrN1CCN=N1 + OCCBr
Broken: N-C in OCCN1CCN=N1 336.5, Br-Br in BrBr 192.5
Formed: N-Br in BrN1CCN=N1 168.2, C-Br in OCCBr 302.7
ΔH = 529.0 - 470.9 = 58.1 kJ/mol

CP(C)(=O)CCS(C)(=O)=O + ClCl -> Cl + CP(=O)(CCl)CCS(C)(=O)=O
Broken: H-C in CP(C)(=O)CCS(C)(=O)=O 431.5, Cl-Cl in ClCl 242.0
Formed: H-Cl in Cl 431.1, C-Cl in CP(=O)(CCl)CCS(C)(=O)=O 346.9
ΔH = 673.5 - 778.0 = -104.5 kJ/mol